A relaxed molecule, calculated positions (Å). Atoms in the order of the SMILES, hydrogens last

**COCCC(=O)/C=C/NC(C)=O**

atom	x (Å)	y (Å)	z (Å)
C1	0.48	-3.07	1.08
O2	0.66	-1.67	1.01
C3	1.28	-1.17	2.16
C4	1.38	0.34	2.02
C5	0.01	0.99	2.09
O6	-0.51	1.16	3.18
C7	-0.69	1.38	0.87
C8	-0.28	1.05	-0.37
N9	-0.98	1.38	-1.51
C10	-0.55	1.03	-2.77
C11	-1.48	1.41	-3.89
O12	0.50	0.45	-2.95
H13	-0.16	-3.34	1.93
H14	0.01	-3.39	0.16
H15	1.44	-3.58	1.19
H16	0.70	-1.42	3.06
H17	2.28	-1.60	2.27
H18	1.92	0.59	1.11
H19	1.95	0.73	2.87
H20	-1.62	1.92	1.03
H21	0.61	0.48	-0.56
H22	-1.85	1.87	-1.42
H23	-0.89	1.75	-4.74
H24	-2.03	0.52	-4.20
H25	-2.20	2.18	-3.61